Bonds broken and formed, computed (gas phase, 298.15 K, bond dissociation enthalpies in kJ/mol, ±3 kJ/mol)

CC(=O)Nc1ccccc1C(C)(C)C + F (hydrogen fluoride) → CC(=O)NF + CC(C)(C)c1ccccc1 (tert-butylbenzene); broken N-C in CC(=O)Nc1ccccc1C(C)(C)C 431, F-H in F (hydrogen fluoride) 570; formed N-F in CC(=O)NF 301, C-H in CC(C)(C)c1ccccc1 (tert-butylbenzene) 465; ΔH 1001 - 766 = 235 kJ/mol